# Proton affinities (calculated, gas phase, 298.15 K, machine-learned potential, ±1.9 kJ/mol)

## Nc1nnc(NC(=O)c2ncc(C(=O)O)[nH]2)o1

ion formed: atom; proton affinity (kJ/mol)
Nc1n[nH+]c(NC(=O)c2ncc(C(=O)O)[nH]2)o1: N; 952
Nc1nnc(NC(=O)c2[nH]c(C(=O)O)c[nH+]2)o1: N; 942
Nc1[nH+]nc(NC(=O)c2ncc(C(=O)O)[nH]2)o1: N; 924
Nc1nnc(NC(=[OH+])c2ncc(C(=O)O)[nH]2)o1: O; 898
Nc1nnc(NC(=O)c2ncc(C(O)=[OH+])[nH]2)o1: O; 813
[NH3+]c1nnc(NC(=O)c2ncc(C(=O)O)[nH]2)o1: N; 796

## Nc1nnc(NO)s1

Nc1[nH+]nc(NO)s1: N; 934
Nc1n[nH+]c(NO)s1: N; 932
[NH3+]c1nnc(NO)s1: N; 827
Nc1nnc([NH2+]O)s1: N; 827

## Nc1nnc(O)[nH]1

Nc1[nH]c(O)n[nH+]1: N; 949
[NH3+]c1nnc(O)[nH]1: N; 810
Nc1nnc([OH2+])[nH]1: O; 669

## Nc1nnc(OC=O)c(C(NO)NCBr)c1F

Nc1n[nH+]c(OC=O)c(C(NO)NCBr)c1F: N; 933
Nc1[nH+]nc(OC=O)c(C(NO)NCBr)c1F: N; 929
Nc1nnc(OC=O)c(C(NO)[NH2+]CBr)c1F: N; 896
[NH3+]c1nnc(OC=O)c(C(NO)NCBr)c1F: N; 845

## Nc1nncc(F)n1

Nc1nc(F)cn[nH+]1: N; 892
Nc1n[nH+]cc(F)n1: N; 876
Nc1nncc(F)[nH+]1: N; 811
[NH3+]c1nncc(F)n1: N; 795

## Nc1nnccc1S

Nc1n[nH+]ccc1S: N; 954
Nc1[nH+]nccc1S: N; 939
[NH3+]c1nnccc1S: N; 839